Computed forces (nN, ±0.014) and positions (pm), distorted molecules. Atoms in the order of the SMILES, hydrogens last

## COC(=O)C[SiH2]C(=O)OC

Energy above the relaxed shape: 35 zJ

atom Fx Fy Fz x y z
C1 -1.408 -0.153 2.257 340.2 9.3 -105.2
O2 0.122 0.983 -0.649 242.2 -97.4 -92.2
C3 1.361 0.631 0.866 113.8 -55.7 -101.7
O4 0.094 -0.873 -0.196 82.4 60.7 -115.5
C5 -2.293 0.420 -1.510 20.6 -170.5 -86.4
Si6 1.367 1.705 -1.477 -156.6 -104.0 -62.6
C7 -3.145 1.478 -2.133 -143.4 9.3 90.1
O8 3.407 -1.388 3.278 -69.9 -10.8 179.7
O9 -0.864 -0.485 -1.282 -229.8 113.3 93.7
C10 0.908 -0.343 0.121 -224.7 196.0 209.9
H11 0.364 -0.289 -0.112 436.8 -37.0 -98.4
H12 0.327 -0.444 -0.184 324.3 80.4 -23.0
H13 -0.075 0.361 -1.610 325.3 64.4 -194.4
H14 0.686 -0.657 0.501 45.0 -230.6 -1.2
H15 -0.011 0.096 0.881 26.4 -230.6 -179.2
H16 0.311 -0.405 0.625 -205.6 -28.1 -182.2
H17 -0.801 -1.208 0.446 -250.4 -207.8 -34.0
H18 0.294 0.364 -0.422 -250.5 138.0 299.6
H19 0.220 0.088 0.105 -298.0 273.9 192.2
H20 -0.866 0.117 0.500 -121.8 234.7 216.8

## CO[C@H]1CCC=C[C@@H]1[C@@H]1CO1

Energy above the relaxed shape: 591 zJ

atom Fx Fy Fz x y z
C1 7.063 4.014 -1.939 182.0 150.6 -148.2
O2 -8.452 -0.337 1.332 64.8 129.9 -96.2
C3 0.713 0.031 0.185 49.4 28.8 -0.8
C4 -0.534 -3.330 0.243 98.1 74.6 134.3
C5 4.089 7.945 2.351 95.7 -53.1 228.7
C6 0.643 -5.161 8.989 -34.0 -115.4 215.9
C7 -0.066 -0.775 -2.421 -125.2 -98.3 125.9
C8 -1.668 5.415 -0.039 -95.8 -22.6 4.5
C9 13.083 -5.750 10.684 -147.6 -87.3 -118.4
C10 2.260 14.751 -21.928 -210.5 -30.0 -214.2
O11 -11.363 -6.425 5.545 -277.7 -104.4 -138.1
H12 -1.028 -0.093 -2.084 256.8 184.3 -66.8
H13 0.096 -0.606 -0.590 227.5 62.8 -192.9
H14 0.845 -2.240 2.350 169.9 233.2 -229.5
H15 0.098 -1.893 -0.959 121.7 -46.9 -25.1
H16 -2.674 1.374 1.611 40.0 155.2 166.4
H17 2.642 -0.156 -0.497 191.5 123.1 129.0
H18 -0.705 -0.714 -0.612 186.9 -111.3 214.0
H19 -2.220 -2.820 -3.397 124.9 0.4 336.3
H20 -0.244 1.914 -3.474 -52.7 -183.9 310.9
H21 -1.243 -0.500 0.586 -216.1 -152.8 124.0
H22 0.997 -0.051 0.060 -162.1 67.6 11.8
H23 0.958 -3.045 -1.192 -83.1 -167.0 -137.6
H24 -1.757 -0.152 1.632 -210.4 80.1 -220.5
H25 -1.534 -1.395 3.565 -183.6 -48.3 -329.4

## COC(=O)c1cc(-c2ccc(OC)cc2)on1

Energy above the relaxed shape: 1123 zJ

atom Fx Fy Fz x y z
C1 2.543 12.421 -5.006 116.2 581.4 -223.9
O2 -2.401 -8.101 2.666 119.0 480.9 -143.1
C3 10.249 6.027 18.136 43.8 361.4 -200.7
O4 -7.333 -0.666 -16.344 2.2 361.9 -301.4
C5 1.745 -2.864 5.228 51.0 261.2 -96.9
C6 -1.064 -2.942 1.133 -5.5 137.4 -119.8
C7 -1.790 2.854 -3.349 27.0 60.2 -4.8
C8 -0.172 -8.705 4.706 -24.2 -65.3 23.9
C9 -1.478 9.682 -9.970 31.7 -132.1 167.9
C10 1.007 -0.980 3.275 -2.4 -253.8 192.9
C11 -0.359 -4.149 2.381 -74.9 -333.7 113.6
O12 1.698 -5.068 5.635 -108.9 -460.1 130.7
C13 -9.385 6.816 -2.874 -57.1 -524.6 271.2
C14 -7.797 6.826 -19.003 -110.5 -291.4 0.0
C15 7.292 -2.057 14.736 -103.2 -154.3 -61.3
O16 -0.710 4.748 -4.031 100.1 123.6 86.1
N17 -1.063 -1.604 -2.495 116.6 268.3 26.6
H18 0.136 -4.020 -0.233 168.4 681.3 -182.8
H19 -1.351 -2.269 -0.490 25.5 643.4 -236.6
H20 -0.914 -0.430 1.209 164.9 569.5 -324.4
H21 1.993 0.585 1.954 -75.4 108.2 -203.9
H22 -0.307 -0.611 0.976 102.6 -65.4 214.4
H23 2.034 -2.365 4.812 35.3 -291.7 277.9
H24 2.962 -4.173 -1.573 -112.3 -443.0 341.9
H25 -0.233 -0.931 0.855 -106.6 -618.3 261.0
H26 4.851 0.037 0.532 43.6 -525.9 263.2
H27 2.113 0.711 4.103 -168.3 -353.1 -84.2
H28 -2.275 1.230 -6.966 -122.2 -127.9 -153.9

## C=C(C)CC(=O)SCOC(C)=O

Energy above the relaxed shape: 79 zJ

atom Fx Fy Fz x y z
C1 -2.285 -2.218 -2.395 -59.0 217.6 206.7
C2 2.586 2.055 3.609 -149.9 135.9 144.7
C3 -2.490 1.316 -2.255 -242.9 189.0 46.4
C4 1.592 1.395 0.675 -163.8 -8.8 187.7
C5 -0.034 -2.572 -4.658 -117.6 -93.7 77.0
O6 1.515 1.213 3.324 -184.7 -125.0 -22.6
S7 -0.598 0.868 1.617 54.1 -144.9 91.2
C8 2.177 -2.163 -0.954 73.4 -230.0 -60.6
O9 1.501 1.139 -0.136 120.3 -146.9 -166.2
C10 -2.560 -4.004 2.390 254.8 -107.0 -155.4
C11 0.962 0.605 -3.987 292.0 -18.8 -263.5
O12 -0.112 1.105 -0.816 324.1 -153.4 -67.9
H13 1.033 -0.851 1.336 8.2 182.2 279.3
H14 -0.229 1.080 -0.289 -45.1 318.0 174.9
H15 -0.036 -0.193 -0.215 -239.0 131.4 -45.9
H16 1.132 -0.215 0.078 -349.7 184.5 78.1
H17 0.268 -0.996 0.611 -225.0 294.8 18.1
H18 -2.407 -0.364 0.549 -264.7 -33.3 202.6
H19 -0.188 0.122 -0.662 -107.1 -27.7 280.1
H20 -0.152 0.076 -0.183 -22.6 -269.0 -91.7
H21 -1.446 1.579 -0.253 147.6 -313.9 -42.9
H22 0.568 0.782 2.468 272.1 -67.9 -365.3
H23 -0.050 0.323 0.275 229.8 69.8 -264.8
H24 -0.745 -0.077 -0.130 398.3 7.3 -255.1

## O/C(=C\CCl)CCF

Energy above the relaxed shape: 577 zJ

atom Fx Fy Fz x y z
O1 -3.486 -1.062 -0.722 93.8 -12.7 127.2
C2 7.213 5.970 0.116 -5.9 20.2 35.4
C3 -4.601 6.646 -6.870 22.5 120.5 -44.8
C4 7.768 -1.326 1.407 131.9 213.0 -24.8
Cl5 -1.849 -0.030 1.461 262.2 201.8 -176.2
C6 -12.308 -8.041 2.745 -117.4 -54.7 18.8
C7 -6.055 -4.282 -10.601 -86.6 -204.0 3.8
F8 3.256 -0.424 4.086 -34.4 -272.9 102.1
H9 1.611 -1.235 2.101 50.4 -92.6 156.6
H10 3.748 -2.838 5.228 -58.8 162.8 -141.8
H11 -1.245 -2.010 0.228 128.6 324.5 -22.4
H12 -3.249 2.380 -2.758 207.7 168.1 58.0
H13 4.408 0.762 -1.280 -208.3 -57.1 102.8
H14 2.828 0.201 -0.190 -195.8 -29.9 -58.0
H15 -0.657 1.500 4.425 -32.7 -228.8 -103.1
H16 2.619 3.793 0.626 -186.3 -272.5 -18.7

## C=C[C@H](F)O/C=C/c1ccc(C#N)cc1

Energy above the relaxed shape: 287 zJ

atom Fx Fy Fz x y z
C1 11.907 2.775 0.869 173.2 431.6 -235.2
C2 1.347 0.456 2.461 232.4 352.2 -148.4
C3 -4.800 -0.521 0.898 152.7 257.8 -68.2
F4 0.625 0.636 -1.169 150.9 286.2 70.3
O5 3.542 -3.862 -0.356 200.5 134.8 -85.7
C6 3.458 0.985 -3.458 134.6 21.6 -43.8
C7 -5.373 -1.549 2.804 25.7 22.4 24.6
C8 -2.592 4.820 5.471 -53.6 -103.7 52.1
C9 6.139 1.024 -6.630 -61.4 -216.8 -19.7
C10 0.492 -0.895 -2.552 -127.4 -330.2 18.0
C11 -0.471 -5.258 -1.485 -204.6 -322.3 130.5
C12 -3.043 -0.914 3.164 -272.7 -449.3 158.4
N13 2.787 2.999 -1.814 -339.9 -539.6 196.0
C14 -4.066 -2.544 5.331 -209.0 -207.2 205.1
C15 4.340 2.769 -3.782 -140.3 -99.5 171.1
H16 -0.428 -1.119 0.600 233.3 509.2 -287.0
H17 -10.994 -0.770 -2.525 83.0 431.2 -263.9
H18 -1.685 -0.027 -0.890 339.5 360.1 -117.5
H19 1.313 1.362 0.201 43.5 250.6 -96.2
H20 -0.112 0.514 0.439 180.8 -67.0 -87.5
H21 0.264 -1.198 -0.304 -12.9 116.7 66.9
H22 -2.834 -1.500 2.907 8.8 -207.9 -115.6
H23 -0.701 0.833 1.488 -116.9 -417.9 -49.2
H24 0.849 0.441 -2.090 -266.3 -212.0 302.2
H25 0.038 0.539 0.425 -142.7 -10.7 230.7

## C/N=C(/CC1CCC1)c1ccc(C(F)(F)F)cc1

Energy above the relaxed shape: 652 zJ

atom Fx Fy Fz x y z
C1 0.031 0.046 0.001 9.3 -282.2 182.2
N2 0.028 0.055 -0.048 -84.8 -236.2 81.6
C3 -0.116 -0.030 0.011 -89.9 -113.0 49.2
C4 0.046 -0.010 -0.011 -188.7 -69.9 -55.8
C5 -0.032 0.020 0.038 -118.4 -23.0 -182.1
C6 0.001 -0.029 -0.003 -202.7 -0.3 -309.5
C7 0.014 0.050 -0.015 -86.1 -59.8 -391.4
C8 0.059 -0.040 0.031 -34.8 -125.8 -261.6
C9 -2.540 1.319 1.225 -0.8 -5.4 102.6
C10 0.104 -3.079 -1.851 -54.7 102.0 173.6
C11 -11.673 4.028 4.234 27.4 203.2 221.3
C12 11.776 -18.178 -12.836 147.6 230.3 217.7
C13 3.410 7.340 4.674 252.1 306.9 251.4
F14 -1.391 -1.060 -0.204 370.1 312.6 189.1
F15 1.055 4.420 0.293 195.2 427.4 240.6
F16 1.440 0.062 0.956 277.6 287.9 381.8
C17 -2.760 2.324 2.080 219.0 93.0 124.7
C18 2.885 2.357 0.904 136.5 -8.7 78.3
H19 0.007 0.013 0.014 -43.2 -350.7 248.5
H20 -0.010 0.006 0.004 55.3 -203.0 241.6
H21 -0.008 -0.009 -0.003 88.1 -339.4 133.0
H22 -0.006 -0.013 -0.007 -252.7 -155.2 -78.0
H23 0.004 0.005 0.008 -251.2 11.1 -16.8
H24 0.009 0.003 -0.006 -58.1 65.7 -161.3
H25 -0.003 0.016 -0.001 -235.3 101.0 -332.1
H26 -0.002 0.003 -0.002 -289.2 -66.7 -310.3
H27 -0.006 -0.011 -0.010 -110.6 -124.6 -475.2
H28 -0.008 -0.014 0.002 -18.2 18.2 -425.5
H29 -0.004 0.005 -0.004 -75.6 -226.1 -248.7
H30 -0.038 0.006 -0.013 72.7 -128.8 -244.4
H31 0.189 0.127 0.048 -161.1 106.0 192.4
H32 -2.631 0.067 0.466 -14.6 285.9 276.8
H33 0.026 0.257 0.094 325.2 90.3 105.1
H34 0.146 -0.055 -0.070 178.6 -90.9 22.2